**Calculated isomers of C11H13NO2 (gas phase, 298.15 K, from a machine-learned potential, ±1 kJ/mol)**

isomer: relative enthalpy (kJ/mol)
COC(=O)C/C=N/Cc1ccccc1: 0.0
COC(=O)C/C=N\Cc1ccccc1: 10.7